# Calculated enthalpies of isomers (gas phase, 298.15 K, machine-learned potential, ±0.3 kcal/mol)

## C8H12O3

| isomer | relative enthalpy (kcal/mol) |
| --- | --- |
| COC(=O)[C@H]1CCC[C@@H]1C=O | 0.0 |
| COC(=O)[C@H]1CCC[C@H]1C=O | 1.5 |

## C6H6F2O

| isomer | relative enthalpy (kcal/mol) |
| --- | --- |
| C=C/C=C/C(=O)C(F)F | 0.0 |
| C=C/C=C\C(=O)C(F)F | 1.7 |

## C11H15BrN4O3S

| isomer | relative enthalpy (kcal/mol) |
| --- | --- |
| CS[C@H]1N[C@H](/N=C(\O)c2cc(O)ccc2NN)[C@@H](Br)O1 | 0.0 |
| CS[C@H]1N[C@H](/N=C(\O)c2cc(O)ccc2NN)[C@H](Br)O1 | 0.4 |
| CS[C@H]1N[C@@H](/N=C(/O)c2cc(O)ccc2NN)[C@H](Br)O1 | 4.7 |
| CS[C@H]1N[C@H](/N=C(/O)c2cc(O)ccc2NN)[C@H](Br)O1 | 6.8 |

## C14H18N2O4

| isomer | relative enthalpy (kcal/mol) |
| --- | --- |
| Nc1ccc(O[C@H]2CCC[C@@H]3CCO[C@@H]32)cc1[N+](=O)[O-] | 0.0 |
| Nc1ccc(O[C@H]2CCC[C@H]3CCO[C@@H]32)cc1[N+](=O)[O-] | 1.3 |
| Nc1ccc(O[C@H]2CCC[C@H]3CCO[C@H]32)cc1[N+](=O)[O-] | 1.5 |
| Nc1ccc(O[C@H]2CCC[C@@H]3CCO[C@H]32)cc1[N+](=O)[O-] | 1.8 |

## C13H15NO

| isomer | relative enthalpy (kcal/mol) |
| --- | --- |
| C=CC[C@H]1CC[C@H](c2ccncc2)C1=O | 0.0 |
| C=CC[C@H]1CC[C@@H](c2ccncc2)C1=O | 0.1 |

## C11H19N7O3S3

| isomer | relative enthalpy (kcal/mol) |
| --- | --- |
| N[C@H]1[C@H]2NCC[C@@](S)(S(=O)(=O)Nc3nnns3)[C@H]2CC[C@@H]1/C=N\O | 0.0 |
| N[C@H]1[C@H]2NCC[C@@](S)(S(=O)(=O)Nc3nnns3)[C@H]2CC[C@H]1/C=N/O | 1.7 |
| N[C@H]1[C@H]2NCC[C@](S)(S(=O)(=O)Nc3nnns3)[C@H]2CC[C@H]1/C=N\O | 4.8 |
| N[C@H]1[C@H]2NCC[C@](S)(S(=O)(=O)Nc3nnns3)[C@H]2CC[C@H]1/C=N/O | 5.4 |

## C9H18N2O3

| isomer | relative enthalpy (kcal/mol) |
| --- | --- |
| CN[C@H]1C[C@@H](C)[C@H]([N+](=O)[O-])C[C@@H]1OC | 0.0 |
| CN[C@H]1C[C@@H](C)[C@H]([N+](=O)[O-])C[C@H]1OC | 0.1 |
| CN[C@H]1C[C@H](C)[C@@H]([N+](=O)[O-])C[C@@H]1OC | 0.9 |
| CN[C@H]1C[C@H](C)[C@H]([N+](=O)[O-])C[C@@H]1OC | 4.9 |

## C14H21N9S

| isomer | relative enthalpy (kcal/mol) |
| --- | --- |
| NCN[C@H]1Cc2cncnc2C[C@H]1[C@@H](N)Sc1nnccc1NN | 0.0 |
| NCN[C@H]1Cc2cncnc2C[C@H]1[C@H](N)Sc1nnccc1NN | 1.4 |
| NCN[C@H]1Cc2cncnc2C[C@@H]1[C@@H](N)Sc1nnccc1NN | 2.3 |
| NCN[C@H]1Cc2cncnc2C[C@@H]1[C@H](N)Sc1nnccc1NN | 2.5 |